## Isomers, computed (gas phase, 298.15 K, ±1 kJ/mol)

### C10H11N3O

isomer                    ΔH relative to the lowest isomer listed (kJ/mol)
CC(=O)N/C=C/C=N\c1ccncc1  19
CC(=O)N/C=C\C=N\c1ccncc1  0
CC(=O)N/C=C/C=N/c1ccncc1  16
CC(=O)N/C=C\C=N/c1ccncc1  28

### C15H22O

isomer                                ΔH relative to the lowest isomer listed (kJ/mol)
CC(C)(C)[C@@H]1CC[C@@H](Oc2ccccc2)C1  4
CC(C)(C)[C@@H]1CC[C@H](Oc2ccccc2)C1   0

### C11H13Br

isomer                       ΔH relative to the lowest isomer listed (kJ/mol)
Br[C@@H]1CCC[C@H]1c1ccccc1   0
Br[C@@H]1CCC[C@@H]1c1ccccc1  1

### C12H13ClO

isomer                             ΔH relative to the lowest isomer listed (kJ/mol)
Clc1ccc([C@@H]2O[C@H]2C2CCC2)cc1   0
Clc1ccc([C@@H]2O[C@@H]2C2CCC2)cc1  5